## Bond strengths (computed, isolated molecules, 298.15 K, machine-learned potential, ±2 kJ/mol)

### CCCC(N)c1ccc(Cl)cc1

bond	radicals formed	bond dissociation enthalpy (kJ/mol)
C-C	[CH3] + [CH2]CC(N)c1ccc(Cl)cc1	373.6
C-C	[CH2]C + [CH2]C(N)c1ccc(Cl)cc1	375.0
C-C	[CH2]CC + N[CH]c1ccc(Cl)cc1	297.6
C-N	CCC[CH]c1ccc(Cl)cc1 + [NH2]	312.7
C-C	CCC[CH]N + Clc1cc[c]cc1	407.4
C-Cl	CCCC(N)c1cc[c]cc1 + [Cl]	406.9
C-H	[CH2]CCC(N)c1ccc(Cl)cc1 + [H]	423.2
C-H	C[CH]CC(N)c1ccc(Cl)cc1 + [H]	412.3
C-H	CC[CH]C(N)c1ccc(Cl)cc1 + [H]	415.4
C-H	CCC[C](N)c1ccc(Cl)cc1 + [H]	337.8
N-H	CCCC([NH])c1ccc(Cl)cc1 + [H]	423.7
C-H	CCCC(N)c1[c]cc(Cl)cc1 + [H]	472.9
C-H	CCCC(N)c1c[c]c(Cl)cc1 + [H]	477.3

### COC1CCN(N(C)C)C(=O)C1

bond	radicals formed	bond dissociation enthalpy (kJ/mol)
C-O	[CH3] + CN(C)N1CCC([O])CC1=O	354.3
C-O	C[O] + CN(C)N1CC[CH]CC1=O	362.6
N-N	COC1CC[N]C(=O)C1 + C[N]C	284.3
C-N	C[N]N1CCC(OC)CC1=O + [CH3]	293.0
C-H	[CH2]OC1CCN(N(C)C)C(=O)C1 + [H]	399.8
C-H	CO[C]1CCN(N(C)C)C(=O)C1 + [H]	399.6
C-H	COC1[CH]CN(N(C)C)C(=O)C1 + [H]	419.3
C-H	COC1C[CH]N(N(C)C)C(=O)C1 + [H]	383.8
C-H	[CH2]N(C)N1CCC(OC)CC1=O + [H]	398.6
C-H	COC1[CH]C(=O)N(N(C)C)CC1 + [H]	400.8

### CC(CCN)N=[N+]=[N-]

bond	radicals formed	bond dissociation enthalpy (kJ/mol)
C-C	[CH3] + [N-]=[N+]=N[CH]CCN	345.4
C-C	C[CH]N=[N+]=[N-] + [CH2]CN	342.0
C-C	[CH2]C(C)N=[N+]=[N-] + [CH2]N	350.7
C-N	[CH2]CC(C)N=[N+]=[N-] + [NH2]	360.0
C-N	C[CH]CCN + [N]=[N+]=[N-]	307.7
C-H	[CH2]C(CCN)N=[N+]=[N-] + [H]	429.8
C-H	C[C](CCN)N=[N+]=[N-] + [H]	378.5
C-H	CC([CH]CN)N=[N+]=[N-] + [H]	417.8
C-H	CC(C[CH]N)N=[N+]=[N-] + [H]	384.0
N-H	CC(CC[NH])N=[N+]=[N-] + [H]	416.8

### O=C(O)N1CCN(F)CC1

bond	radicals formed	bond dissociation enthalpy (kJ/mol)
C-O	O=[C]N1CCN(F)CC1 + [OH]	453.0
C-N	O=[C]O + FN1CC[N]CC1	404.5
F-N	O=C(O)N1CC[N]CC1 + [F]	299.3
O-H	[O]C(=O)N1CCN(F)CC1 + [H]	454.8
C-H	O=C(O)N1[CH]CN(F)CC1 + [H]	396.3
C-H	O=C(O)N1C[CH]N(F)CC1 + [H]	407.6

### OCN1CC1

bond	radicals formed	bond dissociation enthalpy (kJ/mol)
C-O	[OH] + [CH2]N1CC1	392.7
C-N	[CH2]O + C1C[N]1	334.0
O-H	[O]CN1CC1 + [H]	436.1
C-H	O[CH]N1CC1 + [H]	396.8
C-H	OCN1[CH]C1 + [H]	439.2

### NC(CBr)CC(=O)O

bond	radicals formed	bond dissociation enthalpy (kJ/mol)
C-N	[NH2] + O=C(O)C[CH]CBr	356.2
C-C	N[CH]CC(=O)O + [CH2]Br	349.3
C-Br	[CH2]C(N)CC(=O)O + [Br]	301.4
C-C	N[CH]CBr + [CH2]C(=O)O	312.3
C-C	[CH2]C(N)CBr + O=[C]O	394.6
C-O	NC(CBr)C[C]=O + [OH]	460.2
N-H	[NH]C(CBr)CC(=O)O + [H]	432.0
C-H	N[C](CBr)CC(=O)O + [H]	355.9
C-H	NC([CH]Br)CC(=O)O + [H]	417.8
C-H	NC([CH]C(=O)O)CBr + [H]	405.6
O-H	NC(CBr)CC([O])=O + [H]	463.6